# Acidities (computed, gas phase, 298.15 K, from a machine-learned potential, ±0.02 eV)

## CC(=O)OCNC(=O)CBr

ion formed: atom; deprotonation enthalpy (eV)
- CC(=O)OC[N-]C(=O)CBr: N; 15.061
- CC(=O)OCNC(=O)[CH-]Br: C; 15.586
- [CH2-]C(=O)OCNC(=O)CBr: C; 15.618

## CC(=O)OCNC(=O)CC#N

- CC(=O)OCNC(=O)[CH-]C#N: C; 14.683
- CC(=O)OC[N-]C(=O)CC#N: N; 14.840
- [CH2-]C(=O)OCNC(=O)CC#N: C; 15.452

## CC(=O)OCNC(=O)CC(C)(C)C

- CC(=O)OC[N-]C(=O)CC(C)(C)C: N; 15.261
- [CH2-]C(=O)OCNC(=O)CC(C)(C)C: C; 15.608
- CC(=O)OCNC(=O)[CH-]C(C)(C)C: C; 15.877

## CC(=O)OCNC(=O)CC(F)(F)F

- CC(=O)OC[N-]C(=O)CC(F)(F)F: N; 14.958
- CC(=O)OCNC(=O)[CH-]C(F)(F)F: C; 15.216
- [CH2-]C(=O)OCNC(=O)CC(F)(F)F: C; 15.511